Electron affinities of radicals (calculated, gas phase, 298.15 K, machine-learned potential, ±2 kJ/mol)

radical: anion | electron affinity (kJ/mol)
[CH2]C(=O)c1ncc(N(C)C)cn1: [CH2-]C(=O)c1ncc(N(C)C)cn1 | 174.0
[CH2]C(=O)c1ncc(C(C)(C)C)cn1: [CH2-]C(=O)c1ncc(C(C)(C)C)cn1 | 185.8
[CH2]C(=O)c1ncc(C(C)C)cn1: [CH2-]C(=O)c1ncc(C(C)C)cn1 | 185.8
[CH2]C(=O)c1ncc(Cc2ccccc2)cn1: [CH2-]C(=O)c1ncc(Cc2ccccc2)cn1 | 191.1
[CH2]C(=O)c1ncc(CO)cn1: [CH2-]C(=O)c1ncc(CO)cn1 | 202.4
[CH2]C(=O)c1ncc(S)cn1: [CH2-]C(=O)c1ncc(S)cn1 | 205.1
[CH2]C(=O)c1ncc(Cl)cn1: [CH2-]C(=O)c1ncc(Cl)cn1 | 210.2
[CH2]C(=O)c1ncc(S(C)(=O)=O)cn1: [CH2-]C(=O)c1ncc(S(C)(=O)=O)cn1 | 236.6
[CH2]C(=O)c1ncc(C#N)cn1: [CH2-]C(=O)c1ncc(C#N)cn1 | 240.2
CC(=O)c1ncc(C[O])cn1: CC(=O)c1ncc(C[O-])cn1 | 269.1
[CH2]S(=O)(=O)c1cnc(C(C)=O)nc1: [CH2-]S(=O)(=O)c1cnc(C(C)=O)nc1 | 291.7
CC(=O)c1ncc([S])cn1: CC(=O)c1ncc([S-])cn1 | 314.5